# Calculated heats of reaction (isolated molecules, 298.15 K, ±0.019 to 0.05 eV)

reaction: reaction enthalpy (eV)
CCOC(=O)C(N)Cl + C = CC(N)Cl + CCOC=O: 0.189
CCOC(=O)C(N)Cl + O = CCO + NC(Cl)C(=O)O: 0.248
CCOC(=O)C(N)Cl + ClCl = CCOC(=O)C(N)(Cl)Cl + Cl: -1.037
CCOC(=O)C(N)Cl + O = CCOC(=O)C(N)O + Cl: 0.101
CCOC(=O)C(N)Cl + ClCl = CC(Cl)OC(=O)C(N)Cl + Cl: -1.257
FC(F)(F)c1ccc(C2=NOCC2)cc1 + O[N+](=O)[O-] = O=[N+]([O-])c1cc(C(F)(F)F)ccc1C1=NOCC1 + O: -1.006
FC(F)(F)c1ccc(C2=NOCC2)cc1 + ClCl = FC(F)(F)c1ccc(C2=NOCC2Cl)cc1 + Cl: -1.207
FC(F)(F)c1ccc(C2=NOCC2)cc1 + ClCl = FC(F)(F)c1ccc(C2=NOC(Cl)C2)cc1 + Cl: -1.393
FC(F)(F)c1ccc(C2=NOCC2)cc1 + [H][H] = FC(F)(F)c1ccc(C2CCON2)cc1: -0.370
FC(F)(F)c1ccc(C2=NOCC2)cc1 + ClCl = FC(F)(F)c1ccc(C2=NOCC2)c(Cl)c1 + Cl: -1.113
FC(F)(F)c1ccc(C2=NOCC2)cc1 + ClCl = FC(F)(F)c1ccc(C2=NOCC2)cc1Cl + Cl: -1.124
FC(F)(F)c1ccc(C2=NOCC2)cc1 + O[N+](=O)[O-] = O=[N+]([O-])c1cc(C2=NOCC2)ccc1C(F)(F)F + O: -0.944
FC(F)(F)c1ccc(C2=NOCC2)cc1 + C = Cc1ccc(C2=NOCC2)cc1 + FC(F)F: 0.210
O=C(O)CCc1cccc(Cl)c1 = CCc1cccc(Cl)c1 + O=C=O: -0.276
O=C(O)CCc1cccc(Cl)c1 + O[N+](=O)[O-] = O=C(O)CCc1cccc(Cl)c1[N+](=O)[O-] + O: -1.049
O=C(O)CCc1cccc(Cl)c1 + ClCl = O=C(O)CC(Cl)c1cccc(Cl)c1 + Cl: -1.228
O=C(O)CCc1cccc(Cl)c1 + ClCl = O=C(O)C(Cl)Cc1cccc(Cl)c1 + Cl: -1.119
O=C(O)CCc1cccc(Cl)c1 + C = CCCc1cccc(Cl)c1 + O=CO: 0.426
O=C(O)CCc1cccc(Cl)c1 + ClCl = O=C(O)CCc1cc(Cl)ccc1Cl + Cl: -1.285
O=C(O)CCc1cccc(Cl)c1 + CN = CNC(=O)CCc1cccc(Cl)c1 + O: -0.314
O=C(O)CCc1cccc(Cl)c1 + C = CCC(=O)O + Cc1cccc(Cl)c1: 0.113
NC(=O)C[SiH3] + C = CC(N)=O + C[SiH3]: 0.046
NC(=O)C[SiH3] + C = CC[SiH3] + NC=O: 0.433
NC(=O)C[SiH3] + ClCl = NC(=O)C([SiH3])Cl + Cl: -1.165
NC(=O)C[SiH3] + O = N + O=C(O)C[SiH3]: 0.046
NC(=O)c1ccc2ccc(C(F)(F)F)nc2c1 + O[N+](=O)[O-] = NC(=O)c1ccc2ccc(C(F)(F)F)nc2c1[N+](=O)[O-] + O: -0.938
NC(=O)c1ccc2ccc(C(F)(F)F)nc2c1 + O = N + O=C(O)c1ccc2ccc(C(F)(F)F)nc2c1: 0.026
NC(=O)c1ccc2ccc(C(F)(F)F)nc2c1 + O[N+](=O)[O-] = NC(=O)c1ccc2c([N+](=O)[O-])cc(C(F)(F)F)nc2c1 + O: -0.999
NC(=O)c1ccc2ccc(C(F)(F)F)nc2c1 + C = Cc1ccc2ccc(C(N)=O)cc2n1 + FC(F)F: 0.054
NC(=O)c1ccc2ccc(C(F)(F)F)nc2c1 + ClCl = NC(=O)c1ccc2ccc(C(F)(F)F)nc2c1Cl + Cl: -1.063
NC(=O)c1ccc2ccc(C(F)(F)F)nc2c1 + C = Cc1ccc2ccc(C(F)(F)F)nc2c1 + NC=O: 0.320
NC(=O)c1ccc2ccc(C(F)(F)F)nc2c1 + ClCl = NC(=O)c1cc(Cl)c2ccc(C(F)(F)F)nc2c1 + Cl: -1.230